Computed geometry (gas phase, Å, at the energy minimum)

35
C12H16N3O2PS
O 1.8064 3.5632 -1.3273
C 1.7734 -0.2636 1.0664
H -1.0562 0.9508 -1.2761
H -3.0985 -2.6107 -1.7852
C -0.5499 -0.4212 0.3340
H -3.9377 -2.7907 -0.2222
P -3.1571 -0.5037 -0.5881
H 5.3209 1.3042 0.8984
C 4.0643 -0.1705 1.8534
C 0.9655 1.1697 -0.7023
C -3.7898 -2.1437 -1.0856
H -4.7427 -1.9984 -1.5957
C 2.0502 0.7716 0.1378
H 3.5643 2.1404 -0.5779
H -1.4707 -2.7363 1.2528
H 4.8466 -0.5273 2.5082
H 2.5917 -1.5108 2.6225
C 2.8099 -0.7190 1.9176
C -0.2763 0.6054 -0.6151
H -4.5056 -0.8905 1.4138
S 1.1468 2.4424 -1.9179
H 1.7664 1.4396 -3.8055
H 2.9593 2.4475 -3.1847
C 4.3341 0.8656 0.9374
H 0.3304 -1.6165 1.8836
N -1.8319 -0.9701 0.4142
C 3.3504 1.3290 0.0991
C 0.4792 -0.8375 1.1504
N -2.0813 -1.9403 1.4065
H -4.1434 0.8388 1.1706
H -1.8513 -1.5502 2.3151
N 2.2247 1.7865 -2.9753
O -0.1114 2.5903 -2.5760
H -5.3695 0.0499 0.1766
C -4.4112 -0.0939 0.6767

Structure: CP(C)N(N)c1cc(S(N)(=O)=O)c2ccccc2c1

22
C7H9F3O3
F 1.5983 -1.1724 3.7387
H 1.0330 1.5586 -4.2427
C -0.6738 0.2328 -1.5889
O -1.6895 0.2562 1.0886
H 0.5065 -0.6071 -3.1555
H -0.6467 -2.3757 3.2573
H 0.5918 -1.2570 -0.7660
C -0.2073 -0.5462 -0.6091
F -0.0203 -0.5954 5.0431
O 1.8718 1.5510 -2.4205
C 0.3938 -0.6006 3.7727
H -0.9478 0.2458 -3.6951
H -1.5758 -0.8626 3.0153
C -0.7917 -0.4638 0.7424
C -0.1265 0.2615 -2.9754
C -0.6069 -1.3448 2.9187
H 1.6137 1.5382 -1.4959
O -0.1683 -1.3454 1.5727
H -1.4747 0.9235 -1.3445
F 0.5381 0.6636 3.3780
C 0.6984 1.5267 -3.2086
H 0.0838 2.4134 -3.0253

Structure: O=C(/C=C/CCO)OCC(F)(F)F